Conformers (calculated, gas phase, atoms numbered as in the SMILES, hydrogens last, machine-learned potential, ±0.1 kcal/mol):

**CC(=O)N/C=C\C=C/C#N**

conformer  shape                                                                                    relative energy (kcal/mol)
1          C1-C2-N4-C5 178°; C2-N4-C5-C6 -180°; C5-C6-C7-C8 -180°                                   0.00
2          C1-C2-N4-C5 -172°; C2-N4-C5-C6 -175°; C5-C6-C7-C8 -30°; hydrogen bond N4-H···N10 2.21 Å  0.92
3          C1-C2-N4-C5 0°; C2-N4-C5-C6 -180°; C5-C6-C7-C8 -180°                                     0.97
4          C1-C2-N4-C5 -169°; C2-N4-C5-C6 -46°; C5-C6-C7-C8 -177°                                   3.78
5          C1-C2-N4-C5 4°; C2-N4-C5-C6 179°; C5-C6-C7-C8 46°                                        4.38

**CC(=O)N/C=C\C=C\C#N**

conformer  shape                                                  relative energy (kcal/mol)
1          C1-C2-N4-C5 -179°; C2-N4-C5-C6 180°; C5-C6-C7-C8 180°  0.00
2          C1-C2-N4-C5 1°; C2-N4-C5-C6 179°; C5-C6-C7-C8 -180°    1.66
3          C1-C2-N4-C5 -172°; C2-N4-C5-C6 177°; C5-C6-C7-C8 34°   2.39
4          C1-C2-N4-C5 6°; C2-N4-C5-C6 179°; C5-C6-C7-C8 31°      4.24

**C(=C/N1C[C@@H]2OCC[C@@]23CCC[C@@H]13)/[C@@H]1CCCO1**

conformer  shape                                   relative energy (kcal/mol)
1          C1-C2-N3-C4 -165°; C2-C1-C14-C15 -130°  0.00
2          C1-C2-N3-C4 177°; C2-C1-C14-C15 -146°   0.60
3          C1-C2-N3-C4 0°; C2-C1-C14-C15 -168°     0.91
4          C1-C2-N3-C4 -1°; C2-C1-C14-C15 -159°    0.97
5          C1-C2-N3-C4 -178°; C2-C1-C14-C15 -61°   1.08

**CN(C)/C=C\c1ccncc1**

conformer  shape                               relative energy (kcal/mol)
1          C1-N2-C4-C5 36°; C4-C5-C6-C7 -153°  0.00
2          C1-N2-C4-C5 13°; C4-C5-C6-C7 -142°  0.15

**Cc1nscc1C[C@@H]1CCCO1**

conformer  shape                               relative energy (kcal/mol)
1          C5-C6-C7-C8 72°; C6-C7-C8-C9 56°    0.00
2          C5-C6-C7-C8 69°; C6-C7-C8-C9 51°    0.13
3          C5-C6-C7-C8 -91°; C6-C7-C8-C9 61°   0.36
4          C5-C6-C7-C8 96°; C6-C7-C8-C9 -67°   0.96
5          C5-C6-C7-C8 -72°; C6-C7-C8-C9 -67°  1.35

**O=C1CC[C@@H](CO)C[C@@H]1C1CC1**

conformer  shape                                                     relative energy (kcal/mol)
1          C4-C5-C6-O7 -62°; C5-C6-O7-H20 -180°; C8-C9-C10-C11 88°   0.00
2          C4-C5-C6-O7 -178°; C5-C6-O7-H20 67°; C8-C9-C10-C11 88°    0.46
3          C4-C5-C6-O7 64°; C5-C6-O7-H20 -74°; C8-C9-C10-C11 89°     0.78
4          C4-C5-C6-O7 -59°; C5-C6-O7-H20 -180°; C8-C9-C10-C11 149°  0.92
5          C4-C5-C6-O7 -178°; C5-C6-O7-H20 179°; C8-C9-C10-C11 149°  0.95